Electron affinities of radicals, computed (gas phase, 298.15 K, ±1.9 kJ/mol)

| radical | anion | electron affinity (kJ/mol) |
| --- | --- | --- |
| [S]c1nnsn1 | [S-]c1nnsn1 | 312.8 |
| C1=C2CCNC2=C[N]1 | c1[n-]cc2c1CCN2 | 158.0 |
| c1[nH]cc2c1CC[N]2 | c1[nH]cc2c1CC[N-]2 | 63.3 |
| C1=C2OCOC2=C[N]1 | c1[n-]cc2c1OCO2 | 204.7 |